Distorted molecules, calculated positions (Å) and forces (kcal/mol/Å, ±0.2). Atoms in the order of the SMILES, hydrogens last

CN(C)[C@H]1C=C(OC(F)(F)F)C1

Energy above the relaxed shape: 30.8 kcal/mol

| atom | x (Å) | y (Å) | z (Å) | Fx (kcal/mol/Å) | Fy (kcal/mol/Å) | Fz (kcal/mol/Å) |
| --- | --- | --- | --- | --- | --- | --- |
| C1 | 2.158 | 1.586 | 0.619 | 54.4 | -20.5 | 39.7 |
| N2 | 1.478 | 0.548 | -0.117 | 52.5 | 19.2 | -26.2 |
| C3 | 1.911 | 0.646 | -1.523 | 39.1 | -81.6 | 0.9 |
| C4 | 0.101 | 0.697 | -0.010 | -48.6 | 42.5 | 11.9 |
| C5 | -0.738 | -0.350 | -0.655 | -36.7 | -49.4 | 46.1 |
| C6 | -1.267 | -0.752 | 0.571 | 66.3 | 90.1 | -22.9 |
| O7 | -2.222 | -1.525 | 1.070 | -35.5 | -34.8 | -0.7 |
| C8 | -2.785 | -2.388 | 0.190 | -69.2 | -1.8 | 5.3 |
| F9 | -3.488 | -1.731 | -0.821 | 27.7 | -24.8 | 37.9 |
| F10 | -1.900 | -3.165 | -0.367 | -2.7 | -8.7 | -4.3 |
| F11 | -3.737 | -3.159 | 0.888 | 50.8 | 37.3 | -34.0 |
| C12 | -0.477 | 0.339 | 1.449 | -85.6 | 7.6 | -122.6 |
| H13 | 3.302 | 1.478 | 0.620 | -36.4 | -6.7 | -8.1 |
| H14 | 1.917 | 1.512 | 1.691 | -5.2 | 4.4 | -8.7 |
| H15 | 2.003 | 2.582 | 0.277 | -14.6 | 22.9 | -10.4 |
| H16 | 1.677 | 1.558 | -2.050 | -1.1 | 14.0 | 0.9 |
| H17 | 3.075 | 0.391 | -1.541 | -57.0 | 19.8 | -3.0 |
| H18 | 1.411 | -0.235 | -2.051 | 16.0 | 29.5 | 8.9 |
| H19 | -0.295 | 1.748 | -0.335 | 17.0 | -27.1 | 11.1 |
| H20 | -0.882 | -0.745 | -1.674 | 3.4 | 11.6 | 15.5 |
| H21 | -1.090 | 1.154 | 1.848 | 1.9 | -9.9 | 2.7 |
| H22 | 0.180 | -0.065 | 2.075 | 63.6 | -33.7 | 60.2 |

Cc1ccc(/C=C/C=C/Br)cc1

Energy above the relaxed shape: 36.7 kcal/mol

| atom | x (Å) | y (Å) | z (Å) | Fx (kcal/mol/Å) | Fy (kcal/mol/Å) | Fz (kcal/mol/Å) |
| --- | --- | --- | --- | --- | --- | --- |
| C1 | -2.139 | -2.211 | -2.943 | -42.7 | 39.0 | 67.7 |
| C2 | -1.514 | -1.354 | -1.844 | -70.0 | -40.0 | -4.6 |
| C3 | -2.347 | -1.014 | -0.707 | 107.8 | -2.4 | -73.7 |
| C4 | -1.674 | -0.329 | 0.214 | -27.4 | 54.4 | 114.7 |
| C5 | -0.326 | -0.007 | 0.232 | 57.7 | 40.9 | 8.9 |
| C6 | 0.296 | 0.875 | 1.339 | -80.1 | -59.4 | 15.6 |
| C7 | 1.558 | 1.235 | 1.496 | -11.5 | 9.8 | -12.2 |
| C8 | 1.995 | 1.991 | 2.582 | 45.3 | 54.4 | 84.1 |
| C9 | 3.279 | 2.514 | 2.746 | -29.6 | -56.5 | -95.9 |
| Br10 | 3.846 | 3.399 | 4.176 | 14.7 | 27.7 | 43.6 |
| C11 | 0.455 | -0.392 | -0.848 | -15.3 | -16.8 | -20.1 |
| C12 | -0.189 | -1.089 | -1.896 | 54.3 | 3.7 | -13.3 |
| H13 | -1.572 | -2.247 | -3.759 | 55.4 | -0.3 | -77.1 |
| H14 | -2.307 | -3.196 | -2.632 | -1.9 | -35.6 | 17.6 |
| H15 | -3.116 | -1.846 | -3.221 | -6.9 | 7.9 | -2.4 |
| H16 | -3.316 | -1.274 | -0.659 | -71.9 | -16.6 | 3.7 |
| H17 | -2.217 | 0.073 | 1.150 | 13.6 | -18.1 | -34.4 |
| H18 | -0.368 | 0.960 | 2.259 | 14.8 | 6.2 | -30.9 |
| H19 | 2.229 | 1.095 | 0.719 | 30.9 | -8.5 | -31.7 |
| H20 | 1.306 | 2.233 | 3.462 | 16.5 | -13.6 | -33.0 |
| H21 | 4.068 | 2.387 | 1.907 | -33.3 | 3.6 | 35.8 |
| H22 | 1.515 | -0.230 | -0.957 | 2.1 | 5.7 | 7.9 |
| H23 | 0.428 | -1.464 | -2.780 | -22.6 | 14.7 | 29.6 |

C=C(C)/C=C/[C@H](O)C(F)(F)F

Energy above the relaxed shape: 66.4 kcal/mol

| atom | x (Å) | y (Å) | z (Å) | Fx (kcal/mol/Å) | Fy (kcal/mol/Å) | Fz (kcal/mol/Å) |
| --- | --- | --- | --- | --- | --- | --- |
| C1 | -0.801 | -2.839 | -0.913 | 67.7 | 77.4 | -29.9 |
| C2 | -0.061 | -1.710 | -0.981 | -118.0 | -35.9 | 165.5 |
| C3 | 0.714 | -1.314 | -1.981 | 122.7 | 42.5 | -217.4 |
| C4 | -0.209 | -0.819 | 0.214 | 13.6 | 60.7 | 22.5 |
| C5 | 0.490 | 0.425 | 0.257 | -61.4 | -73.1 | -19.7 |
| C6 | 0.229 | 1.313 | 1.433 | -34.1 | -26.1 | 49.0 |
| O7 | -0.744 | 0.768 | 2.366 | 195.6 | 0.0 | 72.5 |
| C8 | -0.091 | 2.749 | 1.206 | 20.9 | 13.1 | -99.7 |
| F9 | -1.229 | 3.029 | 0.538 | -4.9 | -18.1 | 10.4 |
| F10 | 0.029 | 3.622 | 2.120 | -10.8 | 16.2 | 72.7 |
| F11 | 0.909 | 3.095 | 0.354 | 13.4 | 6.6 | -26.1 |
| H12 | -0.764 | -3.472 | -1.680 | 1.3 | -60.1 | -68.4 |
| H13 | -1.423 | -3.024 | -0.174 | -60.5 | -18.3 | 81.9 |
| H14 | 0.744 | -2.080 | -2.898 | -2.4 | 27.7 | 47.2 |
| H15 | 0.404 | -0.354 | -2.606 | 8.0 | -35.0 | 40.2 |
| H16 | 1.814 | -1.162 | -1.752 | -28.2 | -0.8 | 0.7 |
| H17 | -0.940 | -1.074 | 1.120 | 43.4 | 6.6 | -54.1 |
| H18 | 1.091 | 0.686 | -0.634 | -6.5 | 5.3 | 24.9 |
| H19 | 1.121 | 1.370 | 1.999 | 23.8 | 1.0 | 17.4 |
| H20 | -1.497 | 0.822 | 1.982 | -183.6 | 10.4 | -89.6 |

C#CCC(=O)O/N=C/CCO

Energy above the relaxed shape: 8.2 kcal/mol

| atom | x (Å) | y (Å) | z (Å) | Fx (kcal/mol/Å) | Fy (kcal/mol/Å) | Fz (kcal/mol/Å) |
| --- | --- | --- | --- | --- | --- | --- |
| C1 | -0.214 | -2.072 | 1.960 | -20.7 | 58.2 | 4.0 |
| C2 | -0.599 | -0.912 | 2.062 | 23.0 | -65.2 | -3.2 |
| C3 | -1.019 | 0.438 | 2.252 | 14.8 | 51.2 | -53.7 |
| C4 | -2.172 | 0.858 | 1.282 | 13.1 | -15.9 | 10.3 |
| O5 | -3.280 | 1.114 | 1.650 | 3.0 | 3.2 | 0.4 |
| O6 | -1.922 | 0.873 | -0.054 | 17.4 | -2.2 | -10.9 |
| N7 | -0.532 | 0.581 | -0.423 | -20.6 | 8.7 | 71.7 |
| C8 | -0.414 | 0.537 | -1.651 | 9.0 | -12.9 | -60.2 |
| C9 | 0.960 | 0.249 | -2.249 | -38.5 | -13.4 | -13.8 |
| C10 | 2.008 | -0.036 | -1.227 | 21.4 | 31.9 | 40.3 |
| O11 | 1.826 | -1.215 | -0.457 | 5.6 | 2.7 | -18.5 |
| H12 | 0.097 | -3.064 | 1.843 | 4.9 | -14.8 | -1.4 |
| H13 | -1.400 | 0.617 | 3.212 | -10.3 | 3.6 | 30.9 |
| H14 | -0.150 | 1.156 | 2.046 | -25.3 | -23.6 | 8.7 |
| H15 | -1.281 | 0.648 | -2.305 | 3.8 | 2.3 | 0.6 |
| H16 | 0.854 | -0.652 | -2.903 | -0.2 | 17.6 | 6.3 |
| H17 | 1.157 | 1.129 | -2.881 | 10.1 | -8.7 | 3.1 |
| H18 | 2.977 | -0.133 | -1.706 | 1.0 | -3.3 | -3.1 |
| H19 | 2.104 | 0.870 | -0.538 | -3.1 | -24.0 | -16.8 |
| H20 | 1.085 | -1.101 | 0.134 | -8.3 | 4.7 | 5.3 |

O=CC[C@H](Cc1ccccc1)C[N+](=O)[O-]

Energy above the relaxed shape: 6.8 kcal/mol

| atom | x (Å) | y (Å) | z (Å) | Fx (kcal/mol/Å) | Fy (kcal/mol/Å) | Fz (kcal/mol/Å) |
| --- | --- | --- | --- | --- | --- | --- |
| O1 | -1.162 | 1.795 | -2.733 | -0.1 | 0.4 | 0.1 |
| C2 | -1.034 | 0.715 | -3.259 | 0.0 | -0.6 | 0.1 |
| C3 | -0.851 | -0.578 | -2.512 | 0.3 | 0.4 | 0.0 |
| C4 | -0.695 | -0.381 | -1.010 | 0.0 | 0.0 | -0.2 |
| C5 | 0.687 | 0.189 | -0.659 | 0.6 | -0.4 | 0.1 |
| C6 | 0.757 | 0.684 | 0.760 | 1.0 | 1.3 | 6.7 |
| C7 | 1.400 | -0.051 | 1.755 | 10.8 | -4.6 | 37.8 |
| C8 | 1.465 | 0.363 | 3.130 | -75.8 | 87.7 | -114.1 |
| C9 | 0.807 | 1.610 | 3.401 | 21.1 | -32.7 | 10.9 |
| C10 | 0.162 | 2.349 | 2.413 | 3.5 | -5.5 | 0.2 |
| C11 | 0.138 | 1.888 | 1.103 | -0.2 | 0.0 | -0.7 |
| C12 | -1.022 | -1.646 | -0.222 | -0.5 | -0.3 | 0.5 |
| N13 | -0.166 | -2.784 | -0.669 | 0.3 | -0.4 | -0.4 |
| O14 | -0.580 | -3.470 | -1.593 | 0.0 | 0.3 | 0.3 |
| O15 | 0.914 | -2.935 | -0.114 | -0.1 | 0.0 | 0.0 |
| H16 | -1.063 | 0.624 | -4.358 | 0.0 | 0.0 | -0.3 |
| H17 | -1.717 | -1.205 | -2.752 | 0.1 | -0.1 | 0.1 |
| H18 | 0.006 | -1.103 | -2.944 | -0.1 | 0.0 | 0.0 |
| H19 | -1.442 | 0.351 | -0.692 | -0.1 | 0.1 | 0.1 |
| H20 | 0.886 | 1.018 | -1.339 | 0.0 | -0.1 | 0.5 |
| H21 | 1.451 | -0.570 | -0.831 | -0.1 | 0.0 | -0.1 |
| H22 | 1.876 | -0.987 | 1.498 | -0.2 | -1.1 | -3.9 |
| H23 | 1.929 | -0.169 | 3.830 | 40.8 | -46.8 | 61.6 |
| H24 | 0.829 | 1.968 | 4.420 | -1.9 | 3.4 | 0.5 |
| H25 | -0.315 | 3.287 | 2.663 | 0.7 | -1.1 | 0.7 |
| H26 | -0.357 | 2.467 | 0.332 | -0.1 | 0.1 | -0.1 |
| H27 | -0.822 | -1.509 | 0.837 | -0.1 | 0.1 | -0.2 |
| H28 | -2.046 | -1.964 | -0.395 | 0.1 | 0.1 | 0.1 |

C#C/C(CCC(=O)O)=N\C

Energy above the relaxed shape: 87.7 kcal/mol

| atom | x (Å) | y (Å) | z (Å) | Fx (kcal/mol/Å) | Fy (kcal/mol/Å) | Fz (kcal/mol/Å) |
| --- | --- | --- | --- | --- | --- | --- |
| C1 | -2.190 | 1.734 | 2.084 | 55.7 | -53.5 | -30.8 |
| C2 | -1.424 | 0.988 | 1.409 | -32.3 | 59.1 | 2.9 |
| C3 | -0.522 | 0.239 | 0.416 | -99.3 | -16.0 | 8.1 |
| C4 | 0.150 | -0.853 | 1.131 | 53.5 | 58.2 | 84.4 |
| C5 | 1.060 | -1.503 | 0.226 | 53.2 | -104.2 | -14.5 |
| C6 | 2.133 | -0.683 | -0.460 | -2.9 | -4.5 | 25.1 |
| O7 | 2.539 | 0.399 | -0.033 | -9.9 | -59.1 | -47.2 |
| O8 | 2.622 | -1.468 | -1.565 | -83.8 | -47.1 | 124.4 |
| N9 | -0.609 | 0.160 | -0.876 | -30.4 | 69.8 | 15.1 |
| C10 | -1.496 | 1.304 | -1.582 | -201.8 | -269.2 | 137.5 |
| H11 | -2.712 | 2.242 | 2.895 | 7.0 | -9.0 | -18.7 |
| H12 | -0.352 | -1.558 | 1.853 | -6.3 | 22.9 | -29.1 |
| H13 | 0.774 | -0.163 | 1.875 | -15.8 | -37.6 | -22.8 |
| H14 | 0.498 | -2.093 | -0.536 | 12.4 | 14.2 | 8.2 |
| H15 | 1.650 | -2.368 | 0.807 | -21.9 | 41.7 | -26.4 |
| H16 | 3.006 | -0.827 | -2.005 | 86.0 | 106.3 | -95.8 |
| H17 | -2.002 | 0.680 | -2.388 | 4.5 | 30.3 | 26.7 |
| H18 | -0.890 | 1.825 | -1.907 | 237.5 | 210.7 | -140.2 |
| H19 | -2.114 | 1.852 | -0.862 | -5.4 | -12.8 | -7.0 |

CSCN(C=O)C[C@H]1CO1

Energy above the relaxed shape: 31.1 kcal/mol

| atom | x (Å) | y (Å) | z (Å) | Fx (kcal/mol/Å) | Fy (kcal/mol/Å) | Fz (kcal/mol/Å) |
| --- | --- | --- | --- | --- | --- | --- |
| C1 | 0.670 | 3.055 | -0.424 | -87.1 | 31.3 | -0.4 |
| S2 | 1.353 | 1.822 | 0.557 | 23.8 | -25.5 | 31.1 |
| C3 | -0.152 | 0.903 | 0.993 | 9.8 | 2.7 | 72.9 |
| N4 | -0.735 | 0.142 | 0.004 | -6.0 | -30.7 | -69.5 |
| C5 | -1.833 | 0.604 | -0.687 | 22.7 | 6.8 | 16.0 |
| O6 | -2.449 | 1.577 | -0.323 | -14.2 | 3.5 | -6.9 |
| C7 | 0.087 | -0.920 | -0.571 | -198.9 | -84.3 | -28.5 |
| C8 | -0.040 | -2.205 | 0.238 | 59.1 | 31.5 | 31.0 |
| C9 | 1.106 | -3.101 | 0.462 | -3.1 | 38.4 | -15.5 |
| O10 | 0.892 | -2.089 | 1.463 | -24.5 | -27.7 | -27.7 |
| H11 | 1.319 | 3.776 | -0.812 | 36.5 | 16.4 | -7.9 |
| H12 | -0.158 | 3.685 | 0.096 | 29.6 | -28.1 | -13.2 |
| H13 | 0.194 | 2.577 | -1.270 | -5.7 | 2.4 | -8.1 |
| H14 | 0.145 | 0.136 | 1.784 | -1.4 | 35.3 | -12.9 |
| H15 | -0.928 | 1.602 | 1.367 | 14.4 | -8.8 | -0.3 |
| H16 | -2.033 | 0.021 | -1.588 | -7.0 | -3.0 | -2.2 |
| H17 | -0.416 | -1.207 | -1.615 | 28.7 | 19.2 | 42.4 |
| H18 | 1.009 | -0.700 | -0.679 | 144.9 | 43.1 | -18.2 |
| H19 | -0.995 | -2.552 | 0.518 | -23.5 | -4.9 | 3.9 |
| H20 | 1.983 | -2.928 | -0.144 | 4.9 | -1.1 | -0.9 |
| H21 | 0.906 | -4.121 | 0.673 | -2.9 | -16.4 | 14.9 |

C#C[C@H](N)Cc1ccc(C(F)(F)F)cc1

Energy above the relaxed shape: 29.2 kcal/mol

| atom | x (Å) | y (Å) | z (Å) | Fx (kcal/mol/Å) | Fy (kcal/mol/Å) | Fz (kcal/mol/Å) |
| --- | --- | --- | --- | --- | --- | --- |
| C1 | -2.667 | 1.312 | 2.046 | -87.2 | -21.5 | 2.6 |
| C2 | -1.520 | 1.522 | 1.972 | 102.7 | 26.5 | -4.3 |
| C3 | -0.091 | 1.888 | 1.941 | -11.1 | -8.6 | -64.8 |
| N4 | 0.299 | 2.810 | 0.812 | -16.3 | -17.5 | 5.5 |
| C5 | 0.797 | 0.660 | 1.959 | 18.5 | 9.0 | -44.2 |
| C6 | 0.618 | -0.081 | 0.670 | -27.9 | -68.8 | -28.4 |
| C7 | -0.396 | -1.100 | 0.529 | 40.3 | 8.5 | -8.1 |
| C8 | -0.494 | -1.896 | -0.645 | 20.9 | 64.2 | 50.4 |
| C9 | 0.302 | -1.594 | -1.711 | 4.6 | 9.4 | -18.1 |
| C10 | 0.044 | -2.291 | -2.987 | 88.1 | -78.3 | 8.3 |
| F11 | -0.367 | -3.631 | -2.807 | 3.1 | 52.6 | -6.0 |
| F12 | 1.253 | -2.406 | -3.681 | -19.2 | -4.0 | 14.6 |
| F13 | -0.713 | -1.690 | -3.791 | -60.8 | 25.3 | -37.3 |
| C14 | 1.267 | -0.568 | -1.679 | -32.8 | -31.4 | 48.6 |
| C15 | 1.457 | 0.044 | -0.457 | 39.1 | 91.1 | 18.3 |
| H16 | -3.678 | 1.032 | 2.062 | -11.0 | -0.3 | 1.2 |
| H17 | 0.131 | 2.414 | 2.780 | 10.5 | 37.9 | 60.4 |
| H18 | -0.008 | 2.411 | -0.080 | 5.3 | -3.0 | 8.6 |
| H19 | -0.290 | 3.629 | 0.899 | 2.1 | 4.5 | 2.9 |
| H20 | 1.860 | 0.981 | 1.922 | -15.3 | -2.3 | 17.8 |
| H21 | 0.512 | 0.052 | 2.795 | 6.4 | -7.9 | 10.8 |
| H22 | -0.966 | -1.364 | 1.397 | -10.3 | 0.6 | 3.7 |
| H23 | -1.219 | -2.622 | -0.658 | -31.7 | -39.2 | -7.1 |
| H24 | 1.891 | -0.355 | -2.477 | 20.4 | 6.2 | -32.1 |
| H25 | 2.256 | 0.942 | -0.396 | -38.3 | -53.1 | -3.5 |